Enthalpies of homolysis, computed (gas phase, 298.15 K, ±0.4 kcal/mol):

CP(C)CC(=O)F

bond	radicals formed	enthalpy of homolysis (kcal/mol)
C-P	C[P]C + [CH2]C(=O)F	69.3
C-P	[CH3] + C[P]CC(=O)F	75.4
C-H	CP(C)[CH]C(=O)F + [H]	88.8
C-C	[CH2]P(C)C + O=[C]F	91.5
C-H	[CH2]P(C)CC(=O)F + [H]	98.1
C-F	CP(C)C[C]=O + [F]	120.0

Cc1ccc(CC(=O)F)cc1

bond	radicals formed	enthalpy of homolysis (kcal/mol)
C-H	Cc1ccc([CH]C(=O)F)cc1 + [H]	82.6
C-C	[CH2]c1ccc(C)cc1 + O=[C]F	83.0
C-H	[CH2]c1ccc(CC(=O)F)cc1 + [H]	89.6
C-C	Cc1cc[c]cc1 + [CH2]C(=O)F	98.0
C-C	[CH3] + O=C(F)Cc1cc[c]cc1	103.5
C-H	Cc1c[c]c(CC(=O)F)cc1 + [H]	112.5
C-H	Cc1[c]cc(CC(=O)F)cc1 + [H]	112.8
C-F	Cc1ccc(C[C]=O)cc1 + [F]	120.9

N#CCCC(=O)F

bond	radicals formed	enthalpy of homolysis (kcal/mol)
C-C	[CH2]C#N + [CH2]C(=O)F	77.9
C-H	N#C[CH]CC(=O)F + [H]	93.9
C-C	[CH2]CC#N + O=[C]F	96.1
C-H	N#CC[CH]C(=O)F + [H]	96.1
C-C	[C]#N + [CH2]CC(=O)F	119.2
C-F	N#CCC[C]=O + [F]	121.3